Calculated conformers (isolated molecules, atoms numbered as in the SMILES, hydrogens last, machine-learned potential, ±0.4 kJ/mol)

O=S(=O)([C@H]1CCCN1)[C@@]12CCCC[C@H]1CCC2:

| conformer | shape | ΔE (kJ/mol) |
| --- | --- | --- |
| 1 | O1-S2-C4-C5 -147°; O1-S2-C9-C10 -43°; S2 on C9 axial; C17 on C9 equatorial; C15 on C14 equatorial; hydrogen bond N8-H···O1 2.24 Å | 0.0 |
| 2 | O1-S2-C4-C5 -87°; O1-S2-C9-C10 -62°; S2 on C9 axial; C17 on C9 equatorial; C15 on C14 equatorial; hydrogen bond N8-H···O1 2.20 Å | 2.3 |
| 3 | O1-S2-C4-C5 -147°; O1-S2-C9-C10 60°; S2 on C9 axial; C17 on C9 equatorial; C15 on C14 equatorial | 5.3 |
| 4 | O1-S2-C4-C5 72°; O1-S2-C9-C10 -161°; S2 on C9 axial; C17 on C9 equatorial; C15 on C14 equatorial | 8.6 |
| 5 | O1-S2-C4-C5 -79°; O1-S2-C9-C10 47°; S2 on C9 axial; C17 on C9 equatorial; C15 on C14 equatorial | 10.5 |

O=S(=O)([C@H]1CCCN1)[C@@]12CCCC[C@@H]1CCC2:

| conformer | shape | ΔE (kJ/mol) |
| --- | --- | --- |
| 1 | O1-S2-C4-C5 -16°; O1-S2-C9-C10 58°; S2 on C9 equatorial; C17 on C9 axial; C15 on C14 equatorial | 0.0 |
| 2 | O1-S2-C4-C5 -85°; O1-S2-C9-C10 -57°; S2 on C9 axial; C17 on C9 equatorial; C15 on C14 axial; hydrogen bond N8-H···O1 2.22 Å | 0.5 |
| 3 | O1-S2-C4-C5 -29°; O1-S2-C9-C10 175°; S2 on C9 equatorial; C17 on C9 axial; C15 on C14 equatorial; hydrogen bond N8-H···O3 2.28 Å | 1.2 |
| 4 | O1-S2-C4-C5 39°; O1-S2-C9-C10 40°; S2 on C9 equatorial; C17 on C9 axial; C15 on C14 equatorial | 1.4 |
| 5 | O1-S2-C4-C5 -21°; O1-S2-C9-C10 -70°; S2 on C9 equatorial; C17 on C9 axial; C15 on C14 equatorial | 2.8 |

O=S(=O)([C@H]1CCCNC1)[C@H]1CCCCS1:

| conformer | shape | ΔE (kJ/mol) |
| --- | --- | --- |
| 1 | O1-S2-C4-C5 -67°; O1-S2-C10-C11 61°; S2 on C4 equatorial; S2 on C10 axial | 0.0 |
| 2 | O1-S2-C4-C5 71°; O1-S2-C10-C11 58°; S2 on C4 equatorial; S2 on C10 axial | 7.4 |
| 3 | O1-S2-C4-C5 173°; O1-S2-C10-C11 -64°; S2 on C4 equatorial; S2 on C10 axial | 12.3 |